Computed conformers (gas phase, atoms numbered as in the SMILES, hydrogens last, ±0.4 kJ/mol)

CC(C)COCOC(F)(F)F

conformer: shape | relative energy (kJ/mol)
- 1: C1-C2-C4-O5 174°; C2-C4-O5-C6 177°; C4-O5-C6-O7 -69°; O5-C6-O7-C8 -74°; C6-O7-C8-F9 -170° | 0.00
- 2: C1-C2-C4-O5 177°; C2-C4-O5-C6 180°; C4-O5-C6-O7 67°; O5-C6-O7-C8 74°; C6-O7-C8-F9 172° | 0.68
- 3: C1-C2-C4-O5 -64°; C2-C4-O5-C6 174°; C4-O5-C6-O7 -69°; O5-C6-O7-C8 -86°; C6-O7-C8-F9 178° | 1.86
- 4: C1-C2-C4-O5 62°; C2-C4-O5-C6 -172°; C4-O5-C6-O7 -70°; O5-C6-O7-C8 -178°; C6-O7-C8-F9 180° | 5.51
- 5: C1-C2-C4-O5 62°; C2-C4-O5-C6 173°; C4-O5-C6-O7 70°; O5-C6-O7-C8 180°; C6-O7-C8-F9 -60° | 6.88

C[C@H]1C[C@@H](P(C)C)[C@H]2[C@H]([N+](=O)[O-])[C@H]([P@](C)CC(=O)O)C[C@]21C(=O)O

- 1: C3-C4-P5-C6 -171°; C8-C9-N10-O11 -36°; C9-C13-P14-C15 171°; C13-P14-C16-C17 31°; P14-C16-C17-O18 72° | 0.00
- 2: C3-C4-P5-C6 19°; C8-C9-N10-O11 146°; C9-C13-P14-C15 169°; C13-P14-C16-C17 54°; P14-C16-C17-O18 -77° | 6.82
- 3: C3-C4-P5-C6 171°; C8-C9-N10-O11 -44°; C9-C13-P14-C15 167°; C13-P14-C16-C17 52°; P14-C16-C17-O18 -78° | 13.92
- 4: C3-C4-P5-C6 -166°; C8-C9-N10-O11 -40°; C9-C13-P14-C15 -82°; C13-P14-C16-C17 -73°; P14-C16-C17-O18 -92° | 15.05
- 5: C3-C4-P5-C6 -76°; C8-C9-N10-O11 133°; C9-C13-P14-C15 44°; C13-P14-C16-C17 -169°; P14-C16-C17-O18 -76° | 18.75

CC(=O)O[C@H](C[N+](=O)[O-])c1ccc(Cl)cc1

- 1: C1-C2-O4-C5 -179°; C2-O4-C5-C6 -159°; O4-C5-C6-N7 60°; C5-C6-N7-O8 -132°; O4-C5-C10-C11 53° | 0.00
- 2: C1-C2-O4-C5 175°; C2-O4-C5-C6 -72°; O4-C5-C6-N7 -56°; C5-C6-N7-O8 -93°; O4-C5-C10-C11 33° | 4.34
- 3: C1-C2-O4-C5 176°; C2-O4-C5-C6 -71°; O4-C5-C6-N7 -60°; C5-C6-N7-O8 -98°; O4-C5-C10-C11 34° | 4.40
- 4: C1-C2-O4-C5 -176°; C2-O4-C5-C6 -159°; O4-C5-C6-N7 180°; C5-C6-N7-O8 -55°; O4-C5-C10-C11 -135° | 4.75
- 5: C1-C2-O4-C5 -176°; C2-O4-C5-C6 -157°; O4-C5-C6-N7 -73°; C5-C6-N7-O8 -102°; O4-C5-C10-C11 -142° | 10.26

N#CC/C=N/CCCO

- 1: C2-C3-C4-N5 -129°; C4-N5-C6-C7 123°; N5-C6-C7-C8 59°; C6-C7-C8-O9 -71°; C7-C8-O9-H19 51°; hydrogen bond O9-H···N5 2.04 Å | 0.00
- 2: C2-C3-C4-N5 -132°; C4-N5-C6-C7 -127°; N5-C6-C7-C8 -62°; C6-C7-C8-O9 70°; C7-C8-O9-H19 -47°; hydrogen bond O9-H···N5 2.04 Å | 0.66
- 3: C2-C3-C4-N5 -118°; C4-N5-C6-C7 -112°; N5-C6-C7-C8 59°; C6-C7-C8-O9 56°; C7-C8-O9-H19 -176° | 2.05
- 4: C2-C3-C4-N5 126°; C4-N5-C6-C7 -120°; N5-C6-C7-C8 61°; C6-C7-C8-O9 56°; C7-C8-O9-H19 67° | 5.59
- 5: C2-C3-C4-N5 -128°; C4-N5-C6-C7 -119°; N5-C6-C7-C8 -59°; C6-C7-C8-O9 -174°; C7-C8-O9-H19 -174° | 10.71

N#CC/C=N\CCCO

- 1: C2-C3-C4-N5 113°; C4-N5-C6-C7 -106°; N5-C6-C7-C8 64°; C6-C7-C8-O9 58°; C7-C8-O9-H19 -169° | 0.00
- 2: C2-C3-C4-N5 176°; C4-N5-C6-C7 139°; N5-C6-C7-C8 58°; C6-C7-C8-O9 -73°; C7-C8-O9-H19 50°; hydrogen bond O9-H···N5 2.04 Å | 5.80
- 3: C2-C3-C4-N5 62°; C4-N5-C6-C7 -106°; N5-C6-C7-C8 172°; C6-C7-C8-O9 -59°; C7-C8-O9-H19 -53° | 5.86
- 4: C2-C3-C4-N5 -77°; C4-N5-C6-C7 -118°; N5-C6-C7-C8 62°; C6-C7-C8-O9 56°; C7-C8-O9-H19 167° | 6.28

CC(=O)C(=C=O)Cc1ccc(C)cc1

- 1: C1-C2-C4-C5 -1°; C2-C4-C7-C8 178°; C4-C7-C8-C9 -85° | 0.00
- 2: C1-C2-C4-C5 1°; C2-C4-C7-C8 86°; C4-C7-C8-C9 -81° | 0.43
- 3: C1-C2-C4-C5 3°; C2-C4-C7-C8 84°; C4-C7-C8-C9 -85° | 0.43
- 4: C1-C2-C4-C5 -2°; C2-C4-C7-C8 -87°; C4-C7-C8-C9 78° | 0.44